Reaction thermochemistry (calculated, isolated molecules, 298.15 K, ±4 kJ/mol)

reaction,ΔH (kJ/mol)
O=[N+]([O-])c1ccc(-c2ccn[nH]2)cc1 + 3 [H][H] -> Nc1ccc(-c2ccn[nH]2)cc1 + 2 O,-461
O=[N+]([O-])c1ccc(-c2ccn[nH]2)cc1 + O[N+](=O)[O-] -> O=[N+]([O-])c1ccc(-c2ccn[nH]2)c([N+](=O)[O-])c1 + O,-97
O=[N+]([O-])c1ccc(-c2ccn[nH]2)cc1 + O[N+](=O)[O-] -> O=[N+]([O-])c1ccc(-c2[nH]ncc2[N+](=O)[O-])cc1 + O,-106
O=[N+]([O-])c1ccc(-c2ccn[nH]2)cc1 + ClCl -> O=[N+]([O-])c1ccc(-c2[nH]ncc2Cl)cc1 + Cl,-107
O=[N+]([O-])c1ccc(-c2ccn[nH]2)cc1 + ClCl -> O=[N+]([O-])c1ccc(-c2ccn[nH]2)c(Cl)c1 + Cl,-112
CC(=O)Nc1cc(C)nc(Cc2ccccc2)c1 + O[N+](=O)[O-] -> CC(=O)Nc1cc(C)nc(Cc2ccc([N+](=O)[O-])cc2)c1 + O,-131
CC(=O)Nc1cc(C)nc(Cc2ccccc2)c1 + C -> CC(=O)Nc1cc(C)nc(C)c1 + Cc1ccccc1,13
CC(=O)Nc1cc(C)nc(Cc2ccccc2)c1 + C -> CC + Cc1cc(NC=O)cc(Cc2ccccc2)n1,37
CC(=O)Nc1cc(C)nc(Cc2ccccc2)c1 + O -> CC(=O)O + Cc1cc(N)cc(Cc2ccccc2)n1,3
CC(=O)Nc1cc(C)nc(Cc2ccccc2)c1 + O[N+](=O)[O-] -> CC(=O)Nc1cc(C)nc(Cc2ccccc2)c1[N+](=O)[O-] + O,-115
CC(=O)Nc1cc(C)nc(Cc2ccccc2)c1 + ClCl -> CC(=O)Nc1cc(C)nc(Cc2cccc(Cl)c2)c1 + Cl,-124
CC(=O)Nc1cc(C)nc(Cc2ccccc2)c1 + ClCl -> CC(=O)Nc1cc(C)nc(C(Cl)c2ccccc2)c1 + Cl,-116
CC(=O)Nc1cc(C)nc(Cc2ccccc2)c1 + ClCl -> CC(=O)Nc1cc(CCl)nc(Cc2ccccc2)c1 + Cl,-112
C=CC(Oc1ccccc1)SC#N + O -> CC(O)C(Oc1ccccc1)SC#N,-60
C=CC(Oc1ccccc1)SC#N + BrBr -> N#CSC(Oc1ccccc1)C(Br)CBr,-115
C=CC(Oc1ccccc1)SC#N + C -> C=CC + N#CSCOc1ccccc1,22
C=CC(Oc1ccccc1)SC#N + C=CC=C -> N#CSC(Oc1ccccc1)C1CC=CCC1,-175
C=CC(Oc1ccccc1)SC#N + C -> C=C + CC(Oc1ccccc1)SC#N,12
C=CC(Oc1ccccc1)SC#N + Cl -> CC(Cl)C(Oc1ccccc1)SC#N,-69
C=CC(Oc1ccccc1)SC#N + O -> C=CC(Oc1ccccc1)SC(N)=O,-104
C=CC(Oc1ccccc1)SC#N + Br -> N#CSC(CCBr)Oc1ccccc1,-80